## Calculated enthalpies of homolysis (isolated molecules, 298.15 K, machine-learned potential, ±0.5 kcal/mol)

### N#CCC(=O)NCC(N)=O

bond: radicals formed | enthalpy of homolysis (kcal/mol)
- C-C: [CH2]C#N + NC(=O)CN[C]=O | 80.5
- C-C: [CH2]NC(=O)CC#N + N[C]=O | 81.6
- C-H: N#CCC(=O)N[CH]C(N)=O + [H] | 86.2
- C-H: N#C[CH]C(=O)NCC(N)=O + [H] | 91.6
- C-N: N#CCC([NH])=O + [CH2]C(N)=O | 96.7
- C-N: N#CC[C]=O + [NH]CC(N)=O | 99.3
- C-N: N#CCC(=O)NC[C]=O + [NH2] | 101.1
- N-H: N#CCC(=O)[N]CC(N)=O + [H] | 111.4
- N-H: N#CCC(=O)NCC([NH])=O + [H] | 113.6
- C-C: [C]#N + [CH2]C(=O)NCC(N)=O | 115.2

### CNc1cc(CCO)ncc1OCC(F)(OC)C(=O)OC

- C-O: CNc1cc(CCO)ncc1[O] + [CH2]C(F)(OC)C(=O)OC | 58.6
- C-N: [CH3] + COC(=O)C(F)(COc1cnc(CCO)cc1[NH])OC | 77.6
- C-C: [CH2]c1cc(NC)c(OCC(F)(OC)C(=O)OC)cn1 + [CH2]O | 80.8
- C-C: [CH2]Oc1cnc(CCO)cc1NC + CO[C](F)C(=O)OC | 82.8
- C-O: CNc1cc(CCO)ncc1OCC([O])(F)C(=O)OC + [CH3] | 85.1
- C-C: CNc1cc(CCO)ncc1OC[C](F)OC + CO[C]=O | 88.0
- C-O: CNc1cc(CCO)ncc1OC[C](F)C(=O)OC + C[O] | 88.9
- C-O: CNc1cc(CCO)ncc1OCC(F)(OC)C([O])=O + [CH3] | 90.0
- C-H: CNc1cc([CH]CO)ncc1OCC(F)(OC)C(=O)OC + [H] | 90.3
- C-H: [CH2]Nc1cc(CCO)ncc1OCC(F)(OC)C(=O)OC + [H] | 91.7
- C-H: CNc1cc(C[CH]O)ncc1OCC(F)(OC)C(=O)OC + [H] | 93.5
- N-H: C[N]c1cc(CCO)ncc1OCC(F)(OC)C(=O)OC + [H] | 96.8
- C-H: CNc1cc(CCO)ncc1O[CH]C(F)(OC)C(=O)OC + [H] | 97.7
- C-O: [CH2]Cc1cc(NC)c(OCC(F)(OC)C(=O)OC)cn1 + [OH] | 98.1
- C-H: [CH2]OC(F)(COc1cnc(CCO)cc1NC)C(=O)OC + [H] | 99.6
- C-H: [CH2]OC(=O)C(F)(COc1cnc(CCO)cc1NC)OC + [H] | 100.1
- C-O: CNc1cc(CCO)ncc1OCC(F)([C]=O)OC + C[O] | 100.7
- C-O: CNc1[c]cnc(CCO)c1 + COC(=O)C(F)(C[O])OC | 102.7
- C-C: CNc1c[c]ncc1OCC(F)(OC)C(=O)OC + [CH2]CO | 103.0
- C-F: CNc1cc(CCO)ncc1OC[C](OC)C(=O)OC + [F] | 106.2
- C-H: CNc1cc(CCO)n[c]c1OCC(F)(OC)C(=O)OC + [H] | 107.1
- C-N: C[NH] + COC(=O)C(F)(COc1[c]cc(CCO)nc1)OC | 107.2
- O-H: CNc1cc(CC[O])ncc1OCC(F)(OC)C(=O)OC + [H] | 107.7
- C-H: CNc1[c]c(CCO)ncc1OCC(F)(OC)C(=O)OC + [H] | 113.5

### NC=CC=CCN

- C-N: [CH2]C=CC=CN + [NH2] | 64.1
- C-H: N[CH]C=CC=CN + [H] | 72.5
- N-H: [NH]C=CC=CCN + [H] | 81.1
- C-C: [CH]=CC=CN + [CH2]N | 94.1
- C-H: NC=C[C]=CCN + [H] | 98.7
- N-H: [NH]CC=CC=CN + [H] | 100.5
- C-N: [NH2] + [CH]=CC=CCN | 103.0
- C-H: NC=[C]C=CCN + [H] | 105.2
- C-H: N[C]=CC=CCN + [H] | 107.3
- C-H: NC=CC=[C]CN + [H] | 109.1
- C-C: [CH]=CN + [CH]=CCN | 118.1

### Cc1cccc(CCC(=O)O)c1

- C-C: [CH2]c1cccc(C)c1 + [CH2]C(=O)O | 74.2
- C-H: Cc1cccc([CH]CC(=O)O)c1 + [H] | 88.3
- C-H: [CH2]c1cccc(CCC(=O)O)c1 + [H] | 89.7
- C-C: [CH2]Cc1cccc(C)c1 + O=[C]O | 93.7
- C-H: Cc1cccc(C[CH]C(=O)O)c1 + [H] | 94.1
- C-C: Cc1c[c]ccc1 + [CH2]CC(=O)O | 102.8
- C-C: [CH3] + O=C(O)CCc1c[c]ccc1 | 103.1
- C-O: Cc1cccc(CC[C]=O)c1 + [OH] | 109.3
- O-H: Cc1cccc(CCC([O])=O)c1 + [H] | 109.6
- C-H: Cc1[c]c(CCC(=O)O)ccc1 + [H] | 112.3
- C-H: Cc1c[c]cc(CCC(=O)O)c1 + [H] | 112.4
- C-H: Cc1cc[c]c(CCC(=O)O)c1 + [H] | 112.6
- C-H: Cc1[c]ccc(CCC(=O)O)c1 + [H] | 112.7

### c1ccc(-c2nc3ccc(C4CC4)cc3[nH]2)cc1

- N-H: c1ccc(C2=Nc3ccc(C4CC4)cc3[N]2)cc1 + [H] | 93.1
- C-H: c1ccc(-c2nc3ccc([C]4CC4)cc3[nH]2)cc1 + [H] | 96.6
- C-H: [CH]1CC1c1ccc2nc(-c3ccccc3)[nH]c2c1 + [H] | 108.0
- C-H: [c]1ccccc1-c1nc2ccc(C3CC3)cc2[nH]1 + [H] | 111.3
- C-H: [c]1cc2nc(-c3ccccc3)[nH]c2cc1C1CC1 + [H] | 112.4
- C-C: [c]1ccc2nc(-c3ccccc3)[nH]c2c1 + [CH]1CC1 | 112.7
- C-H: [c]1cccc(-c2nc3ccc(C4CC4)cc3[nH]2)c1 + [H] | 112.7
- C-H: [c]1ccc(-c2nc3ccc(C4CC4)cc3[nH]2)cc1 + [H] | 112.9
- C-H: [c]1c(C2CC2)ccc2nc(-c3ccccc3)[nH]c12 + [H] | 113.2
- C-H: [c]1cc(C2CC2)cc2[nH]c(-c3ccccc3)nc12 + [H] | 114.3
- C-C: [c]1ccccc1 + [c]1nc2ccc(C3CC3)cc2[nH]1 | 124.3

### C=COC(C)C=CC(C)=O

- C-O: C=C[O] + C[CH]C=CC(C)=O | 47.7
- C-C: C=CO[CH]C=CC(C)=O + [CH3] | 70.2
- C-H: C=CO[C](C)C=CC(C)=O + [H] | 78.6
- C-C: C=COC(C)C=C[C]=O + [CH3] | 84.4
- C-C: [CH]=CC(C)OC=C + C[C]=O | 96.3
- C-H: [CH2]C(=O)C=CC(C)OC=C + [H] | 96.4
- C-C: C=CO[CH]C + [CH]=CC(C)=O | 97.9
- C-O: [CH]=C + CC(=O)C=CC(C)[O] | 101.7
- C-H: [CH2]C(C=CC(C)=O)OC=C + [H] | 103.1
- C-H: C=COC(C)[C]=CC(C)=O + [H] | 108.7
- C-H: C=[C]OC(C)C=CC(C)=O + [H] | 109.2
- C-H: C=COC(C)C=[C]C(C)=O + [H] | 109.3
- C-H: [CH]=COC(C)C=CC(C)=O + [H] | 112.5

### c1ccc(CCCc2ccccn2)cc1

- C-C: [CH2]c1ccccc1 + [CH2]Cc1ccccn1 | 78.9
- C-C: [CH2]Cc1ccccc1 + [CH2]c1ccccn1 | 80.3
- C-H: [CH](CCc1ccccn1)c1ccccc1 + [H] | 87.4
- C-H: [CH](CCc1ccccc1)c1ccccn1 + [H] | 88.7
- C-H: [CH](Cc1ccccc1)Cc1ccccn1 + [H] | 99.5
- C-C: [CH2]CCc1ccccc1 + [c]1ccccn1 | 100.5
- C-C: [c]1ccccc1 + [CH2]CCc1ccccn1 | 103.7
- C-H: [c]1cccc(CCCc2ccccc2)n1 + [H] | 106.8
- C-H: [c]1ccnc(CCCc2ccccc2)c1 + [H] | 111.7
- C-H: [c]1ccccc1CCCc1ccccn1 + [H] | 112.2
- C-H: [c]1cccc(CCCc2ccccn2)c1 + [H] | 112.3
- C-H: [c]1ccc(CCCc2ccccn2)cc1 + [H] | 112.8
- C-H: [c]1cccnc1CCCc1ccccc1 + [H] | 112.9
- C-H: [c]1ccc(CCCc2ccccc2)nc1 + [H] | 113.4

### Fc1c[nH]c(F)n1

- N-H: FC1=C[N]C(F)=N1 + [H] | 86.1
- C-H: Fc1[c][nH]c(F)n1 + [H] | 123.0
- C-F: [F] + Fc1n[c]c[nH]1 | 129.5
- C-F: Fc1c[nH][c]n1 + [F] | 129.5